Bonds broken and formed (computed, isolated molecules, 298.15 K, bond dissociation enthalpies in kJ/mol, ±2 kJ/mol):

C#CCC=CC(C)(C)C + hydrogen chloride, Cl -> C#CCC=CC(C)(C)Cl + methane, C: ΔH 6 kJ/mol
  broken: C-C in C#CCC=CC(C)(C)C 308, Cl-H in hydrogen chloride, Cl 431
  formed: C-Cl in C#CCC=CC(C)(C)Cl 295, C-H in methane, C 438

CS(=O)(=O)CC(Br)S(C)(=O)=O + ammonia, N -> CS(N)(=O)=O + CS(=O)(=O)CCBr: ΔH -18 kJ/mol
  broken: S-C in CS(=O)(=O)CC(Br)S(C)(=O)=O 267, N-H in ammonia, N 449
  formed: S-N in CS(N)(=O)=O 328, C-H in CS(=O)(=O)CCBr 406

COP(=O)(CC=CCN)OC + hydrogen, [H][H] -> methylamine, CN + C=CCP(=O)(OC)OC: ΔH -25 kJ/mol
  broken: C-C in COP(=O)(CC=CCN)OC 395, H-H in hydrogen, [H][H] 435
  formed: C-H in methylamine, CN 388, C-H in C=CCP(=O)(OC)OC 467